## Computed enthalpies of isomers (gas phase, 298.15 K)

### C9H18S (±0.8 kJ/mol)

isomer	ΔH relative to the lowest isomer listed (kJ/mol)
CS[C@H]1CC[C@@H](C(C)C)C1	0.0
CS[C@H]1CC[C@H](C(C)C)C1	0.1

### C13H20N2O3S (±3 kJ/mol)

isomer	ΔH relative to the lowest isomer listed (kJ/mol)
C=C[C@]1(C)[C@H](NC(=O)NC2CC2)SCC[C@@H]1C(=O)O	0.0
CCO[C@H]1CCCC[C@@H]1C(=O)Nc1ncsc1OC	27.4
CO[C@]12CCCC[C@@H](Oc3ncsn3)[C@@H]1CCCO2	46.3
CS(=O)(=O)[C@H]1CCCO[C@@H](CNc2ccccc2)N1	59.7
C[C@H]1C[C@H](/C(=N/O)C(N)=O)C[C@@H]1C(=O)[C@@H]1CCSC1	74.1
NS(=O)(=O)c1cccc(CN[C@H]2CC[C@@H]2CCO)c1	98.0
CC(=O)[C@H]1SCC[C@H](O)[C@@H]1C#CN1CCC[C@@H]1NO	315.5

### C12H14S (±1 kJ/mol)

isomer	ΔH relative to the lowest isomer listed (kJ/mol)
CS/C=C\C=C\c1ccc(C)cc1	0.0
CS/C=C/C=C/c1ccc(C)cc1	0.9
CS/C=C/C=C\c1ccc(C)cc1	3.5
CS/C=C\C=C/c1ccc(C)cc1	9.1